# Computed geometry (gas phase, Å, at the energy minimum)

28
C13H12N2O
C 2.2111 0.5920 3.5894
H -2.2871 -0.3099 -4.3480
C 1.1724 -0.8847 2.0200
O -0.3753 -2.2970 0.9618
H -3.4560 -0.4365 -2.2176
H -2.0136 -1.0716 -0.5007
H 0.7509 1.2293 2.1489
C 1.3224 0.3984 2.5370
H 1.8293 0.7545 -0.0606
H 2.3362 1.5768 4.0203
C 1.9223 -1.9119 2.5855
C -0.6346 1.4617 -2.2777
H -0.8542 2.1074 -3.1163
C -2.9307 0.4578 -2.5681
H 1.8131 -2.9232 2.2220
C -0.0795 -0.2353 -0.1450
C 0.8691 0.6999 -0.5538
H 1.3305 2.2539 -1.9584
C -1.5960 0.5309 -1.8725
C 0.1902 -1.2201 0.9390
H -3.6664 0.5417 -4.4734
C -1.3021 -0.3201 -0.8171
C 2.7993 -1.6081 3.6168
N -2.7639 0.5198 -4.0188
H 3.4065 -2.3839 4.0641
C 0.5890 1.5405 -1.6276
H -3.5351 1.3179 -2.2733
N 2.9518 -0.3802 4.1241
SMILES: NCc1cccc(C(=O)c2ccncc2)c1

36
C13H18N2O3
H 1.2497 1.8120 -2.1395
O 1.3441 -2.6302 -0.8258
C -1.6812 -1.8114 -2.4418
H 0.6391 -0.4560 -1.7925
H -1.3028 -2.5446 -0.4567
O -2.9424 -2.3359 -2.8584
H 2.0971 3.9590 -1.1925
C -3.2391 -1.6494 -0.6480
C 1.1345 -1.6632 -0.1433
H 2.3982 4.1459 1.2780
H -3.5761 -3.6523 -1.3867
N 3.0145 1.2691 3.5831
N 1.2522 1.0005 1.1166
C 0.4956 -0.3991 -0.7143
C 2.0292 3.2343 0.8306
H -3.4890 -1.9583 0.3655
C -1.7353 -1.6536 -0.9172
H -3.6542 -0.6551 -0.8271
C 1.3872 1.9371 -1.0751
H 2.8103 0.3123 3.3239
H -4.7755 -2.4857 -1.9791
H 3.8872 1.5115 3.1321
H -1.4625 0.4711 -0.8597
O 1.3697 -1.6614 1.1725
H 1.0242 1.8475 3.6189
C 1.9472 2.1515 3.1259
H 1.2496 -0.7392 1.4953
H -0.8782 -2.4797 -2.7527
H -1.1492 -0.3253 0.6769
C 1.7249 2.1418 1.6345
C -3.7306 -2.6167 -1.7076
C 1.0873 0.8907 -0.2060
C -1.0170 -0.4179 -0.4037
H -1.5415 -0.8427 -2.9328
H 2.1735 3.1662 3.4514
C 1.8594 3.1273 -0.5444
SMILES: NCc1cccc([C@H](C[C@H]2CCOC2)C(=O)O)n1

36
C13H18N2O3
C 1.7866 -3.2529 -1.1600
C 2.0355 -0.2058 0.9680
H 3.0076 -3.0023 0.6416
H -3.6249 0.6944 -2.4777
O 1.0821 -0.3720 3.8004
H 0.0636 3.8950 -1.5601
H 3.3320 -1.8468 -0.6645
C 2.5523 -2.4178 -0.1557
H 1.2002 -4.0274 -0.6533
H -2.2356 2.9407 -1.8813
H -0.4774 -1.3423 -0.6616
C 0.5864 -1.2885 -0.8966
H -1.2130 -0.1327 1.8779
O -0.8461 -0.5106 2.7162
H 2.4072 -3.7227 -1.9193
H 0.8819 -2.0093 1.1161
H -3.9075 1.2158 0.3762
C -3.3181 0.8447 -0.4643
C 0.4095 -0.0908 2.8427
H 0.7823 -0.3315 -1.3877
C 1.0258 0.7144 1.6938
C 0.5637 2.4848 -0.0252
N -1.1324 0.9132 0.5423
H 2.5361 0.3741 0.1876
H -3.2043 -0.2336 -0.3157
H 2.7880 -0.4837 1.7071
H 1.6160 1.4891 2.1845
N -3.9994 1.2161 -1.6961
C 0.0986 1.3986 0.7165
H 1.5620 2.8643 0.1413
C 1.4604 -1.4765 0.3569
C -1.9460 1.4611 -0.3712
O 0.9269 -2.3283 -1.8148
H -4.9804 0.9859 -1.6338
C -1.5479 2.5312 -1.1582
C -0.2717 3.0524 -0.9719
SMILES: NCc1cccc([C@H](C[C@@H]2CCOC2)C(=O)O)n1

22
C9H9F2NO
O -0.4806 -0.7502 2.5756
H 0.9006 -2.2872 1.3333
H 1.0927 0.6758 -3.1943
H -2.1697 -0.1928 1.6606
H 2.9323 -0.1954 1.4099
C -1.0876 -0.3583 1.6018
C -1.1069 0.7743 -0.6238
C 1.2968 -0.3874 -1.3437
H 2.2298 -0.8548 -1.6311
H -1.0530 1.7291 -2.5390
C -2.4127 1.4437 -0.3093
N 2.3681 -0.9199 1.8345
C 0.7692 -0.6720 -0.0815
C -0.5463 1.0556 -1.8608
C 0.6589 0.4686 -2.2266
C -0.4548 -0.0823 0.2827
F -3.4207 0.5341 -0.1886
F -2.3543 2.1168 0.8717
H -2.7002 2.1527 -1.0835
C 1.5622 -1.5926 0.8221
H 2.2291 -2.1812 0.1912
H 1.7472 -0.4766 2.4987
SMILES: NCc1cccc(C(F)F)c1C=O